**Reaction energies (computed, gas phase, 298.15 K, machine-learned potential, ±0.8 kcal/mol)**

reaction,type,reaction enthalpy (kcal/mol),Gibbs energy of reaction (kcal/mol)
COC(N)n1ncnc1Cl + Cl = COC(N)n1cncn1 + ClCl,reverse of the chlorination of the aromatic ring,26.3,25.5
COc1ccc(C2COC(Br)C2Br)cc1 = COc1ccc(C2C=COC2)cc1 + BrBr,reverse of the addition of bromine to the C=C bond,28.3,16.2
C#CCC(C(=O)O)c1ccc([N+](=O)[O-])cc1Cl + Cl = C#CCC(C(=O)O)c1ccc([N+](=O)[O-])cc1 + ClCl,reverse of the chlorination of the aromatic ring,27.5,26.3